Computed electron affinities of radicals (gas phase, 298.15 K, machine-learned potential, ±1.8 kJ/mol)

radical: anion, electron affinity (kJ/mol)
- C=CCCC(C)[O]: C=CCCC(C)[O-], 198.9